## Effects of one substituent (calculated, isolated molecules, 298.15 K, ±0.03 eV)

### Addition of bromine to the C=C bond with BrBr

substituent: molecule | product | reaction enthalpy (eV)
H: O=[N+]([O-])C1=CC1 | O=[N+]([O-])C1(Br)CC1Br | -2.140
cyanomethyl: N#CCC1C=C1[N+](=O)[O-] | N#CCC1C(Br)C1(Br)[N+](=O)[O-] | -2.132
hydroxymethyl: O=[N+]([O-])C1=CC1CO | O=[N+]([O-])C1(Br)C(Br)C1CO | -2.115
4-fluorophenyl: O=[N+]([O-])C1=CC1c1ccc(F)cc1 | O=[N+]([O-])C1(Br)C(Br)C1c1ccc(F)cc1 | -2.094
4-nitrophenyl: O=[N+]([O-])C1=CC1c1ccc([N+](=O)[O-])cc1 | O=[N+]([O-])c1ccc(C2C(Br)C2(Br)[N+](=O)[O-])cc1 | -2.065
methylsulfonyl: CS(=O)(=O)C1C=C1[N+](=O)[O-] | CS(=O)(=O)C1C(Br)C1(Br)[N+](=O)[O-] | -1.913

### Bond dissociation enthalpy

substituent: molecule | product | bond dissociation enthalpy (eV)
dimethylamino: CN(C)c1ccc2c(N(C)C)c[nH]c2c1 | CN(C)C1=C[N]c2cc(N(C)C)ccc21 + [H] | 3.408
vinyl: C=Cc1c[nH]c2cc(N(C)C)ccc12 | C=CC1=C[N]c2cc(N(C)C)ccc21 + [H] | 3.578
methyl: Cc1c[nH]c2cc(N(C)C)ccc12 | CC1=C[N]c2cc(N(C)C)ccc21 + [H] | 3.705
nitro: CN(C)c1ccc2c([N+](=O)[O-])c[nH]c2c1 | CN(C)c1ccc2c(c1)[N]C=C2[N+](=O)[O-] + [H] | 3.748
acetyl: CC(=O)c1c[nH]c2cc(N(C)C)ccc12 | CC(=O)C1=C[N]c2cc(N(C)C)ccc21 + [H] | 3.757
methoxycarbonyl: COC(=O)c1c[nH]c2cc(N(C)C)ccc12 | COC(=O)C1=C[N]c2cc(N(C)C)ccc21 + [H] | 3.766
formyl: CN(C)c1ccc2c(C=O)c[nH]c2c1 | CN(C)c1ccc2c(c1)[N]C=C2C=O + [H] | 3.779
methylsulfonyl: CN(C)c1ccc2c(S(C)(=O)=O)c[nH]c2c1 | CN(C)c1ccc2c(c1)[N]C=C2S(C)(=O)=O + [H] | 3.815

substituent: molecule | product | bond dissociation enthalpy (eV)
4-cyanophenyl: N#Cc1ccc(C(=O)C2CC2)cc1 | N#Cc1ccc(C(=O)[C]2CC2)cc1 + [H] | 4.527
4-pyridyl: O=C(c1ccncc1)C1CC1 | O=C([C]1CC1)c1ccncc1 + [H] | 4.529
4-fluorophenyl: O=C(c1ccc(F)cc1)C1CC1 | O=C([C]1CC1)c1ccc(F)cc1 + [H] | 4.539
phenyl: O=C(c1ccccc1)C1CC1 | O=C([C]1CC1)c1ccccc1 + [H] | 4.540
fluoromethyl: O=C(CF)C1CC1 | O=C(CF)[C]1CC1 + [H] | 4.571
methylsulfinyl: CS(=O)C(=O)C1CC1 | CS(=O)C(=O)[C]1CC1 + [H] | 4.580
methyl: CC(=O)C1CC1 | CC(=O)[C]1CC1 + [H] | 4.596
trifluoromethyl: O=C(C1CC1)C(F)(F)F | O=C([C]1CC1)C(F)(F)F + [H] | 4.821